Calculated bond dissociation enthalpy by substituent (isolated molecules, 298.15 K, from a machine-learned potential, ±0.5 kcal/mol)

substituent	molecule	product	bond dissociation enthalpy (kcal/mol)
vinyl	C=CCC(C)(OC)OC	C=C[CH]C(C)(OC)OC + [H]	86.3
phenyl	COC(C)(Cc1ccccc1)OC	COC(C)([CH]c1ccccc1)OC + [H]	89.2
ethynyl	C#CCC(C)(OC)OC	C#C[CH]C(C)(OC)OC + [H]	90.6
hydroxy	COC(C)(CO)OC	COC(C)([CH]O)OC + [H]	94.2
methoxycarbonyl	COC(=O)CC(C)(OC)OC	COC(=O)[CH]C(C)(OC)OC + [H]	97.6
allyl	C=CCCC(C)(OC)OC	C=CC[CH]C(C)(OC)OC + [H]	99.6
H	COC(C)(C)OC	[CH2]C(C)(OC)OC + [H]	103.2

substituent	molecule	product	bond dissociation enthalpy (kcal/mol)
vinyl	C=CC1CCCC1 (vinylcyclopentane)	C=C[C]1CCCC1 + [H]	81.2
phenyl	c1ccc(C2CCCC2)cc1 (phenylcyclopentane)	c1ccc([C]2CCCC2)cc1 + [H]	83.0
ethynyl	C#CC1CCCC1 (ethynylcyclopentane)	C#C[C]1CCCC1 + [H]	84.5
formyl	O=CC1CCCC1 (formylcyclopentane)	O=C[C]1CCCC1 + [H]	85.6
acetyl	CC(=O)C1CCCC1 (acetylcyclopentane)	CC(=O)[C]1CCCC1 + [H]	86.5
cyano	N#CC1CCCC1 (cyanocyclopentane)	N#C[C]1CCCC1 + [H]	87.8
carboxy	O=C(O)C1CCCC1 (carboxycyclopentane)	O=C(O)[C]1CCCC1 + [H]	88.3
methoxycarbonyl	COC(=O)C1CCCC1 (methoxycarbonylcyclopentane)	COC(=O)[C]1CCCC1 + [H]	88.6
carbamoyl	NC(=O)C1CCCC1 (carbamoylcyclopentane)	NC(=O)[C]1CCCC1 + [H]	89.3
dimethylamino	CN(C)C1CCCC1 (dimethylaminocyclopentane)	CN(C)[C]1CCCC1 + [H]	89.9
amino	NC1CCCC1 (aminocyclopentane)	N[C]1CCCC1 + [H]	90.3
methylthio	CSC1CCCC1 (methylthiocyclopentane)	CS[C]1CCCC1 + [H]	90.4
mercapto	SC1CCCC1 (mercaptocyclopentane)	S[C]1CCCC1 + [H]	90.9
nitro	O=[N+]([O-])C1CCCC1 (nitrocyclopentane)	O=[N+]([O-])[C]1CCCC1 + [H]	91.8
acetamido	CC(=O)NC1CCCC1 (acetamidocyclopentane)	CC(=O)N[C]1CCCC1 + [H]	91.9
cyclopropyl	C1CCC(C2CC2)C1 (cyclopropylcyclopentane)	C1CC[C](C2CC2)C1 + [H]	92.9
methoxy	COC1CCCC1 (methoxycyclopentane)	CO[C]1CCCC1 + [H]	93.3
hydroxy	OC1CCCC1 (hydroxycyclopentane)	O[C]1CCCC1 + [H]	93.7
tert-butyl	CC(C)(C)C1CCCC1 (tert-butylcyclopentane)	CC(C)(C)[C]1CCCC1 + [H]	94.2
methyl	CC1CCCC1 (methylcyclopentane)	C[C]1CCCC1 + [H]	94.7
benzyl	c1ccc(CC2CCCC2)cc1 (benzylcyclopentane)	c1ccc(C[C]2CCCC2)cc1 + [H]	94.9
ethyl	CCC1CCCC1 (ethylcyclopentane)	CC[C]1CCCC1 + [H]	95.0
isopropyl	CC(C)C1CCCC1 (isopropylcyclopentane)	CC(C)[C]1CCCC1 + [H]	95.2
hydroxymethyl	OCC1CCCC1 (hydroxymethylcyclopentane)	OC[C]1CCCC1 + [H]	95.2
chloro	ClC1CCCC1 (chlorocyclopentane)	Cl[C]1CCCC1 + [H]	95.2
aminomethyl	NCC1CCCC1 (aminomethylcyclopentane)	NC[C]1CCCC1 + [H]	95.3
H	C1CCCC1 (cyclopentane)	[CH]1CCCC1 + [H]	96.1
bromo	BrC1CCCC1 (bromocyclopentane)	Br[C]1CCCC1 + [H]	96.2
methylsulfonyl	CS(=O)(=O)C1CCCC1 (methylsulfonylcyclopentane)	CS(=O)(=O)[C]1CCCC1 + [H]	96.5
trifluoromethyl	FC(F)(F)C1CCCC1 (trifluoromethylcyclopentane)	FC(F)(F)[C]1CCCC1 + [H]	96.9
acetoxy	CC(=O)OC1CCCC1 (acetoxycyclopentane)	CC(=O)O[C]1CCCC1 + [H]	97.7
fluoro	FC1CCCC1 (fluorocyclopentane)	F[C]1CCCC1 + [H]	98.4